**Calculated electron affinities of radicals (isolated molecules, 298.15 K, machine-learned potential, ±2 kJ/mol)**

| radical | anion | electron affinity (kJ/mol) |
| --- | --- | --- |
| N[C](C(=O)NCS)C1CC1 | N[C-](C(=O)NCS)C1CC1 | 111 |
| COC(=O)N[CH]C#N | COC(=O)N[CH-]C#N | 146 |
| [CH2]C(=O)C1C=C(C(C)=O)C1 | [CH2-]C(=O)C1C=C(C(C)=O)C1 | 210 |
| [CH2]C(=O)C1=CC(C(C)=O)C1 | [CH2-]C(=O)C1=CC(C(C)=O)C1 | 222 |
| O=C(O)[C](Br)CS | O=C(O)[C-](Br)CS | 223 |
| CC(=O)[C]1C=C(C(C)=O)C1 | CC(=O)C1=C[C-](C(C)=O)C1 | 226 |
| [CH2]C(=O)c1cnc(OC(C)=O)cn1 | [CH2-]C(=O)c1cnc(OC(C)=O)cn1 | 229 |
| [CH2]S(=O)(=O)C(C)=C=O | [CH2-]S(=O)(=O)C(C)=C=O | 242 |
| NC(C(=O)NC[S])C1CC1 | NC(C(=O)NC[S-])C1CC1 | 245 |
| O=C(O)C(Br)C[S] | O=C(O)C(Br)C[S-] | 263 |
| [CH2]C(=O)Oc1cnc(C(C)=O)cn1 | [CH2-]C(=O)Oc1cnc(C(C)=O)cn1 | 267 |
| [C]#CCc1cccc(C)c1 | [C-]#CCc1cccc(C)c1 | 285 |
| NC(C(=O)[N]CS)C1CC1 | NC(C(=O)[N-]CS)C1CC1 | 300 |
| COC(=O)[N]CC#N | COC(=O)[N-]CC#N | 327 |
| [NH]C(=O)c1nc(S)cs1 | [NH-]C(=O)c1nc(S)cs1 | 332 |
| [O]C(C=CC=O)Oc1ccccc1 | O=CC=CC([O-])Oc1ccccc1 | 335 |
| [O]C(=O)C(Br)CS | O=C([O-])C(Br)CS | 399 |
| COC(=O)c1cc(C([O])=O)on1 | COC(=O)c1cc(C(=O)[O-])on1 | 411 |